**Molecules heated until they break, 1.5 ps at each temperature, calculated**

SMILES	first breaks at (K)	bonds broken	pieces
[SiH3]/C=C/SSc1cc(SS/C=C/[SiH3])c(SS/C=C/[SiH3])c(SS/C=C/[SiH3])c1SS/C=C/[SiH3]	3200	3 S–S	C10H11S7Si2 and 3 C2H5SSi
CNNSSN1BNBNB1SSC(=O)C12CC(OC)(C1)C2	2500	3 C–C, C–S and N–S	C6H9O, B3H4N3S4, CH5N2 and CO
O=C(NP)C(F)(F)C1CC12CC2NNC1CC1	4000	4 C–C, 3 C–H and N–N	C7H11F2N2OP, C2H4 and CHN
O=C(C1CC1)C12CC(NNC3CCC3P/C=C/O)(C1)C2	3200	4 C–C and C–N	C6H12N2OP, C7H7O and C2H4
ClN=NC1CC12CC2N=NCl	1800	2 Cl–N, C–C, C–H and 2 C–N	C5H5, 2 N2 (nitrogen), HCl and Cl
[SiH3]S[Si](S[SiH3])(S[SiH3])[Si](S[SiH3])(S[SiH3])S[SiH3]	3200	Si–H and S–Si	Si7H16S6 and H2Si
c1ccc(-c2ccc(C3CCCCC3)cc2)c(-c2ccc(C3CCCCC3)cc2)c1	3200	3 C–C and C–H	C25H25, C3H5 and C2H4 (ethylene)
Br/C=C/SSCSS/C=C/Br	2500	C–S and S–S	C2H2BrS2, C2H2BrS and CH2S
N#CC1CC12CC2C(=O)O	4000	3 C–C	C4H4O2 and C3H3N
C1CC1[SiH]1O[SiH2]O[Si](C2CC2)(C2CC2)O1	3200	C–C and C–Si	C6H13O3Si3 and C3H5
[N-]=[N+]=Nc1cc2ccc3c(N=[N+]=[N-])cc(N=[N+]=[N-])c4ccc(c1N=[N+]=[N-])c2c34	3200	2 C~C and 4 N=N	C16H6N4 and 4 N2
O=C(O)c1cc(C(=O)O)c(C(=O)O)c(C(=O)O)c1C(=O)O	4000	C~C, 2 C–C and C–O	C9H4O6, CHO2, CO (carbon monoxide) and HO

* * *

SMILES                                                                                                    first breaks at (K)  bonds broken                                         pieces
C1CC1NSNC1CC12CC2NSNC1CC1                                                                                 2500                 3 C–C and 2 N–S                                      C5H8N2S, C3H6NS and C3H6N
FC(F)(F)OON=NC12C3C4(N=NOOC(F)(F)F)C1(N=NOOC(F)(F)F)C1C2(N=NOOC(F)(F)F)C3(N=NOOC(F)(F)F)C14N=NOOC(F)(F)F  1800                 6 C–C, C–F, C–H, 3 C–N, C–O, 2 N=N, 3 N–O and 3 O–O  C8HN4O, 2 CF3O2, 2 CF3O, CF3, CF2O and 7 other small pieces
O=C(O)OC(=O)C#CC1CCCC(C#CC(=O)OC(=O)O)C1                                                                  2500                 C–O and O–H                                          C13H12O6 and CO2 (carbon dioxide)
NC1C(N)C(N)C1N                                                                                            4000                 C–C, C–N and N–H                                     C4H9N3, H2N and H
O=C[Si]1(C=O)O[SiH2]O[Si](C=O)(C=O)O1                                                                     3200                 2 C–H and 2 C–Si                                     C2H4O5Si3, 2 CO and 2 H
OC(F)(F)C12CC(C3CC34CC4C34CC(C(O)(F)F)(C3)C4)(C1)C2                                                       3200                 7 C–C                                                C13H15F2O and C4H5F2O
CC(C)(P)C1CCCC(C(C)(C)P)C1                                                                                4000                 6 C–C, C–H, C–P and 2 P–H                            C4H7P, CH4P, C2H4, 2 C2H3, CH3 and 2 H
FC(F)(F)c1cc(C(F)(F)F)c(C(F)(F)F)c(C(F)(F)F)c1                                                            none up to 4000      none                                                 C10H2F12
[SiH3]OOSC#CN(C#CSOO[SiH3])C#CSOO[SiH3]                                                                   1000                 2 O–O                                                C6H3NO4S3Si and 2 SiH3O
CC(C)(C=O)c1ccc(C23c4ccccc4C(c4cc(OOC(=O)OC#Cc5ccccc5)ccc42)c2ccc(N=NPBr)cc23)cc1                         1000                 C–O and O–O                                          C30H23BrN2O2P, C8H5O and CO2
[N-]=[N+]=NNC(=O)C#Cc1cc2cccc(C#CC(=O)NN=[N+]=[N-])c2c(C#CC(=O)NN=[N+]=[N-])c1C#CC(=O)NN=[N+]=[N-]        1000                 N=N                                                  C22H8N14O4 and N2 (nitrogen)
C=CC#CC12CC(C34CC(C56CC(C78CC(C9%10CC(C#CC=C)(C9)C%10)(C7)C8)(C5)C6)(C3)C4)(C1)C2                         4000                 16 C–C and 4 C–H                                     C17H18, C13H13, C3H4 and H

* * *

| SMILES | first breaks at (K) | bonds broken | pieces |
| --- | --- | --- | --- |
| CC(C)(C)[PH]1=N[PH2]=N[PH](C(C)(C)C)=N1 | 4000 | 2 C–C and C–H | C6H15N3P3, 2 CH3 and H |
| SC#Cc1ccc(C[SiH]2O[SiH2]O[SiH](Cc3ccc(C#CS)cc3)O2)cc1 | none up to 4000 | none | C18H18O3S2Si3 |
| c1ccc(Sc2sc(Sc3ccccc3)c(Sc3ccccc3)c2Sc2ccccc2)cc1 | none up to 4000 | none | C28H20S5 |
| [N-]=[N+]=NCc1ccsc1CN=[N+]=[N-] | 2500 | C–H and N=N | C6H6N4S and N2 |
| FNNc1ccc2c(NNF)cc(NNF)cc2c1 | 1800 | F–N and N–H | C10H10F2N6 and HF |
| Br[SiH2]c1ccc2c(c1)C1c3ccccc3C2c2cc([SiH2]Br)ccc21 | none up to 4000 | none | C20H16Br2Si2 |
| CC(C)(NNPS)C1CC(S)CC(Cl)C1 | 3200 | C–C, C–N, C–S and N–P | C9H15Cl, PH3S2 and H2N2 |
| O=C([SiH3])C12CC([SiH](C34CC(C(=O)[SiH3])(C3)C4)[Si](C34CC(C(=O)[SiH3])(C3)C4)(C34CC(C(=O)[SiH3])(C3)C4)C34CC(C(=O)[SiH3])(C3)C4)(C1)C2 | 3200 | 8 C–C, C–H, 4 C–Si, Si–H and Si–Si | C16H21OSi2, C10H14Si, 3 H3Si, H2Si and 4 CO (carbon monoxide) |
| C=CSSNC(=O)C1CC12CC2C(=O)NSSC=C | 4000 | C=C, 3 C–C, 2 C–H, 2 C–N and S–S | C6H5O, C2H4NS2, CH3, HNS, CS and 2 other small pieces |
| COB1NBNBN1C(C)(C)OBP | 4000 | B–H, 2 B–N, B–P, C–C, 2 C–O and N–H | B4H4N2O2, C2H3N, 2 CH3 and H3P |
| F/N=N/NSSc1ccccc1SSN/N=N/F | 1800 | F–N and N–N | C6H6FN4S4, N2 and F |
| NC(=O)N=NC12C3C4C1(N=NC(N)=O)C1(N=NC(N)=O)C2C3(N=NC(N)=O)C41N=NC(N)=O | 2500 | 5 C–C and 6 C–N | C11H9N9O3, 2 H2N, 2 N2 and 2 CO (carbon monoxide) |
| BC#CB1N(C#CB)BN(C#CB)B(C#CB)N1C#CB | 4000 | 2 B–C, 3 B–H, 3 B–N and C–N | C8H8B7N3, C2HB and H2 |
| OC#CNc1cc(NC#CO)c2c(NC#CO)c(NC#CO)c(NC#CO)c(NC#CO)c2c1NC#CO | 4000 | 6 C~C, C–H, 6 C–N, 3 C≡C, 3 N–H and 4 O–H | C6H2N, C5H2N, C2H2NO, C2HNO, C2H2O and 10 other small pieces |
| B/N=N/C#CNC(=O)c1c(CN=[N+]=[N-])cc2ccc3cccc4ccc1c2c34 | 3200 | C–N | C18H10N3O and C2H3BN3 |
| O=C(CC1CCCC(CC(=O)OO)C1)OO | 2500 | C–C and O–O | C9H15O3, CO2 (carbon dioxide) and HO |
| O=CC#CNC(=O)N=NC12CC3CC(C1)CC(N=NC(=O)NC#CC=O)(C3)C2 | 2500 | 2 C–C and 3 C–N | C14H16N3O2, C3H2NO, CO (carbon monoxide) and N2 (nitrogen) |
| PC12CC(C(C34CC(P)(C3)C4)C34CC(P)(C3)C4)(C1)C2 | 4000 | 9 C–C, 2 C–P and P–H | C8H10P, 2 C3H4, C2H2, 2 H2P and H |
| C=CCc1ccc2cccc(O)c2c1 | 4000 | C–C | C10H7O and C3H5 |
| C[SiH](NN/C=C/N[N+](=O)[O-])[SiH2]PP | 2500 | 2 N–N | CH10NP2Si2, C2H4N2 and NO2 |